# Bond dissociation enthalpy by substituent, calculated (gas phase, 298.15 K, ±0.6 kcal/mol)

{"substituent": "dimethylamino", "molecule": "C=CCC(=O)N(C)CN(C)C", "product": "C=C[CH]C(=O)N(C)CN(C)C + [H]", "bond_dissociation_enthalpy_kcal_per_mol": 81.9}
{"substituent": "tert-butyl", "molecule": "C=CCC(=O)N(C)CC(C)(C)C", "product": "C=C[CH]C(=O)N(C)CC(C)(C)C + [H]", "bond_dissociation_enthalpy_kcal_per_mol": 82.2}
{"substituent": "fluoro", "molecule": "C=CCC(=O)N(C)CF", "product": "C=C[CH]C(=O)N(C)CF + [H]", "bond_dissociation_enthalpy_kcal_per_mol": 82.2}
{"substituent": "methyl", "molecule": "C=CCC(=O)N(C)CC", "product": "C=C[CH]C(=O)N(C)CC + [H]", "bond_dissociation_enthalpy_kcal_per_mol": 82.3}
{"substituent": "mercapto", "molecule": "C=CCC(=O)N(C)CS", "product": "C=C[CH]C(=O)N(C)CS + [H]", "bond_dissociation_enthalpy_kcal_per_mol": 82.4}
{"substituent": "ethyl", "molecule": "C=CCC(=O)N(C)CCC", "product": "C=C[CH]C(=O)N(C)CCC + [H]", "bond_dissociation_enthalpy_kcal_per_mol": 82.5}
{"substituent": "bromo", "molecule": "C=CCC(=O)N(C)CBr", "product": "C=C[CH]C(=O)N(C)CBr + [H]", "bond_dissociation_enthalpy_kcal_per_mol": 82.7}
{"substituent": "phenyl", "molecule": "C=CCC(=O)N(C)Cc1ccccc1", "product": "C=C[CH]C(=O)N(C)Cc1ccccc1 + [H]", "bond_dissociation_enthalpy_kcal_per_mol": 82.7}
{"substituent": "vinyl", "molecule": "C=CCC(=O)N(C)CC=C", "product": "C=C[CH]C(=O)N(C)CC=C + [H]", "bond_dissociation_enthalpy_kcal_per_mol": 82.8}
{"substituent": "acetyl", "molecule": "C=CCC(=O)N(C)CC(C)=O", "product": "C=C[CH]C(=O)N(C)CC(C)=O + [H]", "bond_dissociation_enthalpy_kcal_per_mol": 82.9}
{"substituent": "chloro", "molecule": "C=CCC(=O)N(C)CCl", "product": "C=C[CH]C(=O)N(C)CCl + [H]", "bond_dissociation_enthalpy_kcal_per_mol": 83.0}
{"substituent": "formyl", "molecule": "C=CCC(=O)N(C)CC=O", "product": "C=C[CH]C(=O)N(C)CC=O + [H]", "bond_dissociation_enthalpy_kcal_per_mol": 83.3}

{"substituent": "mercapto", "molecule": "O=C(NC(S)C(=O)O)c1ccccc1", "product": "[NH]C(=O)c1ccccc1 + O=C(O)[CH]S", "bond_dissociation_enthalpy_kcal_per_mol": 79.1}
{"substituent": "amino", "molecule": "NC(NC(=O)c1ccccc1)C(=O)O", "product": "N[CH]C(=O)O + [NH]C(=O)c1ccccc1", "bond_dissociation_enthalpy_kcal_per_mol": 79.5}
{"substituent": "cyano", "molecule": "N#CC(NC(=O)c1ccccc1)C(=O)O", "product": "N#C[CH]C(=O)O + [NH]C(=O)c1ccccc1", "bond_dissociation_enthalpy_kcal_per_mol": 81.2}
{"substituent": "hydroxy", "molecule": "O=C(NC(O)C(=O)O)c1ccccc1", "product": "[NH]C(=O)c1ccccc1 + O=C(O)[CH]O", "bond_dissociation_enthalpy_kcal_per_mol": 85.1}
{"substituent": "methoxy", "molecule": "COC(NC(=O)c1ccccc1)C(=O)O", "product": "CO[CH]C(=O)O + [NH]C(=O)c1ccccc1", "bond_dissociation_enthalpy_kcal_per_mol": 86.1}
{"substituent": "carboxy", "molecule": "O=C(NC(C(=O)O)C(=O)O)c1ccccc1", "product": "[NH]C(=O)c1ccccc1 + O=C(O)[CH]C(=O)O", "bond_dissociation_enthalpy_kcal_per_mol": 87.9}
{"substituent": "tert-butyl", "molecule": "CC(C)(C)C(NC(=O)c1ccccc1)C(=O)O", "product": "CC(C)(C)[CH]C(=O)O + [NH]C(=O)c1ccccc1", "bond_dissociation_enthalpy_kcal_per_mol": 89.0}
{"substituent": "bromo", "molecule": "O=C(NC(Br)C(=O)O)c1ccccc1", "product": "[NH]C(=O)c1ccccc1 + O=C(O)[CH]Br", "bond_dissociation_enthalpy_kcal_per_mol": 89.3}
{"substituent": "ethyl", "molecule": "CCC(NC(=O)c1ccccc1)C(=O)O", "product": "CC[CH]C(=O)O + [NH]C(=O)c1ccccc1", "bond_dissociation_enthalpy_kcal_per_mol": 89.6}
{"substituent": "carbamoyl", "molecule": "NC(=O)C(NC(=O)c1ccccc1)C(=O)O", "product": "NC(=O)[CH]C(=O)O + [NH]C(=O)c1ccccc1", "bond_dissociation_enthalpy_kcal_per_mol": 90.4}
{"substituent": "fluoro", "molecule": "O=C(NC(F)C(=O)O)c1ccccc1", "product": "[NH]C(=O)c1ccccc1 + O=C(O)[CH]F", "bond_dissociation_enthalpy_kcal_per_mol": 91.8}
{"substituent": "aminomethyl", "molecule": "NCC(NC(=O)c1ccccc1)C(=O)O", "product": "NC[CH]C(=O)O + [NH]C(=O)c1ccccc1", "bond_dissociation_enthalpy_kcal_per_mol": 93.9}

{"substituent": "formyl", "molecule": "N=C(C=O)CB(O)O", "product": "[N]=C(C=O)CB(O)O + [H]", "bond_dissociation_enthalpy_kcal_per_mol": 90.9}
{"substituent": "methylthio", "molecule": "CSC(=N)CB(O)O", "product": "CSC(=[N])CB(O)O + [H]", "bond_dissociation_enthalpy_kcal_per_mol": 92.2}
{"substituent": "H", "molecule": "N=CCB(O)O", "product": "[N]=CCB(O)O + [H]", "bond_dissociation_enthalpy_kcal_per_mol": 92.7}
{"substituent": "phenyl", "molecule": "N=C(CB(O)O)c1ccccc1", "product": "[N]=C(CB(O)O)c1ccccc1 + [H]", "bond_dissociation_enthalpy_kcal_per_mol": 94.5}
{"substituent": "hydroxy", "molecule": "N=C(O)CB(O)O", "product": "[N]=C(O)CB(O)O + [H]", "bond_dissociation_enthalpy_kcal_per_mol": 99.0}
{"substituent": "trifluoromethoxy", "molecule": "N=C(CB(O)O)OC(F)(F)F", "product": "[N]=C(CB(O)O)OC(F)(F)F + [H]", "bond_dissociation_enthalpy_kcal_per_mol": 99.4}